Enthalpies of homolysis, computed (gas phase, 298.15 K, ±0.4 kcal/mol)

OCC(O)CF

| bond | radicals formed | enthalpy of homolysis (kcal/mol) |
| --- | --- | --- |
| C-O | [OH] (hydroxyl radical) + [CH2]C(O)CF | 96.0 |
| C-C | [CH2]O + O[CH]CF | 85.1 |
| C-O | OC[CH]CF + [OH] (hydroxyl radical) | 98.2 |
| C-C | O[CH]CO + [CH2]F | 88.7 |
| C-F | [CH2]C(O)CO + [F] (fluorine atom) | 113.3 |
| O-H | [O]CC(O)CF + [H] (hydrogen atom) | 106.9 |
| C-H | O[CH]C(O)CF + [H] (hydrogen atom) | 95.2 |
| C-H | OC[C](O)CF + [H] (hydrogen atom) | 95.5 |
| O-H | [O]C(CO)CF + [H] (hydrogen atom) | 108.4 |
| C-H | OCC(O)[CH]F + [H] (hydrogen atom) | 101.0 |

OCC(O)C[SiH3]

| bond | radicals formed | enthalpy of homolysis (kcal/mol) |
| --- | --- | --- |
| C-O | [OH] (hydroxyl radical) + [CH2]C(O)C[SiH3] | 96.3 |
| C-C | [CH2]O + O[CH]C[SiH3] | 84.5 |
| C-O | OC[CH]C[SiH3] + [OH] (hydroxyl radical) | 95.5 |
| C-C | O[CH]CO + [CH2][SiH3] | 83.8 |
| C-Si | [CH2]C(O)CO + [SiH3] | 86.5 |
| O-H | [O]CC(O)C[SiH3] + [H] (hydrogen atom) | 105.5 |
| C-H | O[CH]C(O)C[SiH3] + [H] (hydrogen atom) | 95.7 |
| C-H | OC[C](O)C[SiH3] + [H] (hydrogen atom) | 92.9 |
| O-H | [O]C(CO)C[SiH3] + [H] (hydrogen atom) | 106.4 |
| C-H | OCC(O)[CH][SiH3] + [H] (hydrogen atom) | 98.7 |
| Si-H | OCC(O)C[SiH2] + [H] (hydrogen atom) | 92.9 |